## Computed tautomeric equilibria (gas phase, 298.15 K, ±0.5 kcal/mol)

tautomer A	tautomer B	ΔH (A to B) (kcal/mol)	ΔG (A to B) (kcal/mol)
O=C(CF)NCc1ccccc1	OC(=CF)NCc1ccccc1	27.8	27.8
O=C(CF)NCc1ccccc1	OC(CF)=NCc1ccccc1	16.3	16.2